## Electron affinities of radicals (calculated, isolated molecules, 298.15 K, from a machine-learned potential, ±0.5 kcal/mol)

| radical | anion | electron affinity (kcal/mol) |
| --- | --- | --- |
| COCc1conc1[O] | COCc1conc1[O-] | 66.2 |